Conformers (calculated, isolated molecules, atoms numbered as in the SMILES, hydrogens last, ±0.4 kJ/mol)

O=P(O)(O)c1ccc(S)cc1:

| conformer | shape | relative energy (kJ/mol) |
| --- | --- | --- |
| 1 | O1-P2-O3-H12 -26°; O1-P2-O4-H13 -51°; O1-P2-C5-C6 173°; C7-C8-S9-H16 -179° | 0.0 |
| 2 | O1-P2-O3-H12 -55°; O1-P2-O4-H13 -26°; O1-P2-C5-C6 1°; C7-C8-S9-H16 -177° | 0.3 |
| 3 | O1-P2-O3-H12 177°; O1-P2-O4-H13 -19°; O1-P2-C5-C6 33°; C7-C8-S9-H16 1° | 9.7 |
| 4 | O1-P2-O3-H12 -178°; O1-P2-O4-H13 19°; O1-P2-C5-C6 149°; C7-C8-S9-H16 3° | 10.0 |

CP(C)C(=O)/C=C/[C@@H](O)[SiH3]:

| conformer | shape | relative energy (kJ/mol) |
| --- | --- | --- |
| 1 | C1-P2-C4-O5 -109°; P2-C4-C6-C7 17°; C6-C7-C8-O9 -10°; C7-C8-O9-H20 -58° | 0.0 |
| 2 | C1-P2-C4-O5 19°; P2-C4-C6-C7 172°; C6-C7-C8-O9 -13°; C7-C8-O9-H20 -57° | 0.3 |
| 3 | C1-P2-C4-O5 -20°; P2-C4-C6-C7 -174°; C6-C7-C8-O9 -9°; C7-C8-O9-H20 -180° | 4.2 |
| 4 | C1-P2-C4-O5 109°; P2-C4-C6-C7 -15°; C6-C7-C8-O9 -10°; C7-C8-O9-H20 66° | 4.9 |

C#CCC(=O)C(=O)C#C:

| conformer | shape | relative energy (kJ/mol) |
| --- | --- | --- |
| 1 | C2-C3-C4-O5 0°; C3-C4-C6-O7 0° | 0.0 |
| 2 | C2-C3-C4-O5 -115°; C3-C4-C6-O7 19° | 1.0 |
| 3 | C2-C3-C4-O5 127°; C3-C4-C6-O7 146° | 13.2 |

CC(C)(O)CC1CC1:

| conformer | shape | relative energy (kJ/mol) |
| --- | --- | --- |
| 1 | C1-C2-O4-H15 70°; C1-C2-C5-C6 -60°; C2-C5-C6-C7 -154° | 0.0 |
| 2 | C1-C2-O4-H15 53°; C1-C2-C5-C6 -60°; C2-C5-C6-C7 160° | 3.5 |
| 3 | C1-C2-O4-H15 62°; C1-C2-C5-C6 62°; C2-C5-C6-C7 160° | 3.8 |
| 4 | C1-C2-O4-H15 -179°; C1-C2-C5-C6 -57°; C2-C5-C6-C7 -86° | 7.6 |
| 5 | C1-C2-O4-H15 159°; C1-C2-C5-C6 -175°; C2-C5-C6-C7 -72° | 21.6 |

COC1CCN(Cl)CC1:

| conformer | shape | relative energy (kJ/mol) |
| --- | --- | --- |
| 1 | C1-O2-C3-C4 167°; O2 on C3 axial; Cl7 on N6 equatorial | 0.0 |
| 2 | C1-O2-C3-C4 73°; O2 on C3 equatorial; Cl7 on N6 equatorial | 1.0 |
| 3 | C1-O2-C3-C4 -166°; O2 on C3 axial; Cl7 on N6 axial | 4.5 |
| 4 | C1-O2-C3-C4 -167°; O2 on C3 equatorial; Cl7 on N6 axial | 6.7 |
| 5 | C1-O2-C3-C4 -64°; O2 on C3 equatorial; Cl7 on N6 equatorial | 9.9 |

COC(=O)c1cccc(NC(=O)CC(C)=O)c1:

| conformer | shape | relative energy (kJ/mol) |
| --- | --- | --- |
| 1 | C1-O2-C3-O4 0°; O2-C3-C5-C6 -1°; C8-C9-N10-C11 -7°; C9-N10-C11-O12 1°; N10-C11-C13-C14 24°; hydrogen bond N10-H···O16 1.88 Å | 0.0 |
| 2 | C1-O2-C3-O4 0°; O2-C3-C5-C6 -178°; C8-C9-N10-C11 -4°; C9-N10-C11-O12 1°; N10-C11-C13-C14 29°; hydrogen bond N10-H···O16 1.89 Å | 0.3 |
| 3 | C1-O2-C3-O4 0°; O2-C3-C5-C6 -180°; C8-C9-N10-C11 0°; C9-N10-C11-O12 0°; N10-C11-C13-C14 -1°; hydrogen bond N10-H···O16 1.86 Å | 1.2 |
| 4 | C1-O2-C3-O4 0°; O2-C3-C5-C6 0°; C8-C9-N10-C11 177°; C9-N10-C11-O12 1°; N10-C11-C13-C14 28°; hydrogen bond N10-H···O16 1.89 Å | 4.1 |
| 5 | C1-O2-C3-O4 0°; O2-C3-C5-C6 0°; C8-C9-N10-C11 -179°; C9-N10-C11-O12 0°; N10-C11-C13-C14 -3°; hydrogen bond N10-H···O16 1.86 Å | 4.9 |